# Calculated acidities (gas phase, 298.15 K, machine-learned potential, ±2 kJ/mol)

## N#CCOC(=O)c1cccc(CO)c1

| ion formed | atom | deprotonation enthalpy (kJ/mol) |
| --- | --- | --- |
| N#C[CH-]OC(=O)c1cccc(CO)c1 | C | 1504 |
| N#CCOC(=O)c1cccc(C[O-])c1 | O | 1508 |

## O=C(O)CS(=O)(=O)NCCO

| ion formed | atom | deprotonation enthalpy (kJ/mol) |
| --- | --- | --- |
| O=C([O-])CS(=O)(=O)NCCO | O | 1338 |
| O=C(O)CS(=O)(=O)[N-]CCO | N | 1360 |
| O=C(O)[CH-]S(=O)(=O)NCCO | C | 1385 |

## OOCCF

| ion formed | atom | deprotonation enthalpy (kJ/mol) |
| --- | --- | --- |
| [O-]OCCF | O | 1525 |

## CSc1c[nH]c2cc(Br)ccc12

| ion formed | atom | deprotonation enthalpy (kJ/mol) |
| --- | --- | --- |
| CSc1c[n-]c2cc(Br)ccc12 | N | 1409 |

## CSCNC(=O)NCCN

| ion formed | atom | deprotonation enthalpy (kJ/mol) |
| --- | --- | --- |
| CSCNC(=O)[N-]CCN | N | 1474 |
| CSC[N-]C(=O)NCCN | N | 1480 |

## CCC#CCNC(C)=O

| ion formed | atom | deprotonation enthalpy (kJ/mol) |
| --- | --- | --- |
| CCC#CC[N-]C(C)=O | N | 1494 |
| [CH2-]C(=O)NCC#CCC | C | 1569 |